**Isomers (computed, isolated molecules, 298.15 K, from a machine-learned potential, ±1.4 kJ/mol)**

C9H13ClF3N3O5:

isomer: relative enthalpy (kJ/mol)
- CC(=O)N[C@@]1(OC=O)[C@H](NO)[C@@H](Cl)[C@H](N)[C@@H]1OC(F)(F)F: 7
- CC(=O)N[C@@]1(OC=O)[C@@H](NO)[C@@H](Cl)[C@H](N)[C@@H]1OC(F)(F)F: 4
- CC(=O)N[C@@]1(OC=O)[C@H](NO)[C@@H](Cl)[C@@H](N)[C@@H]1OC(F)(F)F: 13
- CC(=O)N[C@@]1(OC=O)[C@@H](NO)[C@H](Cl)[C@@H](N)[C@@H]1OC(F)(F)F: 0

C6H6N2:

- c1nncc2c1CC2: 68
- C#CCc1ccn[nH]1: 58
- C#Cc1c[nH]c(N)c1: 17
- C=Cc1cccnn1: 0
- CC#C[C@@H]1N[C@@H]1C#N: 135

C7H7BN2O2:

- C#CCc1ccnc(B(O)O)n1: 10
- CC#Cc1nccc(B(O)O)n1: 0

C3H4O2S:

- O=C=C(S)CO: 126
- C#CS(C)(=O)=O (methylsulfonylacetylene): 262
- O=C(O)[C@@H]1CS1: 20
- O=C(S)[C@@H]1CO1: 132
- CC(=S)C(=O)O: 16
- O=C1OC[C@@H]1S: 69
- O=CCC(=O)S: 42
- C[S@@](=O)C=C=O: 179
- COC(=O)C=S: 90
- CSC(=O)C=O: 67
- O=C(O)/C=C\S: 0
- O=C(O)CC=S: 27